Computed tautomers (isolated molecules, 298.15 K, ±1.9 kJ/mol)

tautomer A,tautomer B,ΔH (A to B) (kJ/mol),ΔG (A to B) (kJ/mol)
NCCOC(=S)CC(=O)O,NCCOC(=S)C=C(O)O,28.6,30.7
NCCOC(=S)CC(=O)O,NCCOC(S)=CC(=O)O,32.3,32.9